Calculated positions (Å), displacements from the relaxed shape (Å), forces (eV/Å, ±0.009) and work on the way back, half of force times distance (eV), distorted molecules. Atoms in the order of the SMILES, hydrogens last

**C=CCC(=C)CO/C=C\S(C)(=O)=O**

atom x y z dx dy dz Fx Fy Fz work
C1 2.586 -1.012 0.160 0.000 0.000 0.000 0.030 0.048 -0.023 0.000
C2 1.744 -1.858 0.753 0.000 0.000 0.000 -0.018 -0.008 0.026 0.000
C3 0.337 -2.096 0.281 0.000 0.000 0.000 0.007 0.004 0.000 0.000
C4 -0.683 -1.612 1.278 0.000 0.000 0.000 0.028 0.000 -0.039 0.000
C5 -1.616 -2.394 1.822 0.000 0.000 0.000 -0.028 0.021 0.029 0.000
C6 -0.581 -0.170 1.668 0.000 0.000 0.000 0.035 -0.083 0.063 0.000
O7 -0.551 0.610 0.462 0.000 0.000 0.000 0.095 0.220 -0.019 0.000
C8 0.102 1.775 0.529 0.000 0.000 0.000 -0.126 -0.257 0.004 0.000
C9 0.408 2.486 -0.563 0.000 0.000 0.000 0.045 -0.242 0.014 0.000
S10 0.118 1.916 -2.190 0.000 0.000 0.000 2.468 -5.777 -0.304 0.000
C11 -1.638 1.769 -2.302 0.000 0.000 0.000 -0.059 -0.394 -0.096 0.000
O12 0.779 0.335 -2.366 0.110 -0.263 -0.029 -2.825 6.453 0.748 1.015
O13 0.538 2.967 -3.068 0.000 0.000 0.000 0.203 0.014 -0.295 0.000
H14 3.589 -0.870 0.537 0.000 0.000 0.000 0.010 -0.019 0.023 0.000
H15 2.288 -0.454 -0.720 0.000 0.000 0.000 -0.023 -0.007 -0.014 0.000
H16 2.058 -2.405 1.636 0.000 0.000 0.000 0.003 -0.015 0.013 0.000
H17 0.193 -1.568 -0.664 0.000 0.000 0.000 0.011 0.026 -0.024 0.000
H18 0.172 -3.160 0.104 0.000 0.000 0.000 -0.008 -0.006 0.005 0.000
H19 -2.345 -2.001 2.518 0.000 0.000 0.000 -0.001 -0.006 -0.001 0.000
H20 -1.669 -3.448 1.586 0.000 0.000 0.000 0.005 -0.002 -0.001 0.000
H21 -1.429 0.138 2.278 0.000 0.000 0.000 -0.033 0.013 0.007 0.000
H22 0.348 0.005 2.215 0.000 0.000 0.000 -0.005 -0.001 -0.015 0.000
H23 0.362 2.133 1.520 0.000 0.000 0.000 -0.006 0.025 -0.022 0.000
H24 0.899 3.442 -0.487 0.000 0.000 0.000 0.030 -0.031 -0.120 0.000
H25 -1.975 1.054 -1.558 0.000 0.000 0.000 0.030 -0.013 -0.004 0.000
H26 -2.081 2.749 -2.152 0.000 0.000 0.000 0.123 0.066 0.031 0.000
H27 -1.841 1.407 -3.307 0.000 0.000 0.000 0.011 -0.029 0.012 0.000

Sum of the work: 1.015 eV. Energy above the relaxed shape: 1.419 eV

**C#C[C@H](Br)CCF**

atom x y z dx dy dz Fx Fy Fz work
C1 -2.205 0.688 1.911 -0.014 -0.070 -0.019 -9.925 7.509 12.579 0.313
C2 -1.587 0.265 1.124 -0.054 0.021 0.062 12.198 -7.457 -14.984 0.872
C3 -0.641 -0.309 -0.037 0.064 0.029 -0.060 -1.910 -0.187 3.356 0.165
Br4 -0.597 -2.195 0.298 -0.004 0.085 -0.016 0.297 -1.290 0.294 0.058
C5 0.722 0.266 -0.148 0.031 -0.007 -0.137 1.391 2.178 7.143 0.475
C6 1.642 -0.174 -1.184 0.127 0.019 -0.001 -4.103 -5.632 1.014 0.315
F7 0.878 0.120 -2.192 -0.001 -0.054 0.171 -2.151 1.100 -6.268 0.565
H8 -2.764 1.275 2.614 0.020 0.073 -0.076 0.139 -0.609 -0.184 0.014
H9 -1.175 -0.350 -0.923 0.011 -0.107 0.023 -0.966 0.771 -1.701 0.066
H10 1.331 -0.004 0.874 0.119 -0.048 -0.045 -1.724 0.867 -1.735 0.084
H11 0.469 1.428 -0.058 -0.101 0.072 0.010 1.318 -2.152 -0.735 0.148
H12 1.724 -1.374 -1.290 0.097 -0.098 -0.097 0.639 2.647 1.088 0.151
H13 2.448 0.370 -1.259 -0.048 0.093 -0.084 4.798 2.256 0.132 0.016

Sum of the work: 3.241 eV. Energy above the relaxed shape: 3.204 eV

**N#CNC(=S)NCl**

atom x y z dx dy dz Fx Fy Fz work
N1 0.766 -0.154 3.019 0.010 -0.008 -0.002 1.268 -1.596 6.394 -0.006
C2 0.560 0.167 1.976 0.047 0.088 0.065 -1.208 0.438 -4.932 0.169
N3 0.308 0.379 0.717 0.045 -0.031 0.083 -0.819 2.728 -5.925 0.307
C4 -0.374 -0.478 -0.289 -0.042 -0.012 -0.048 1.563 0.323 4.194 0.135
S5 -0.789 -2.019 0.099 0.031 -0.042 -0.031 0.008 0.705 -0.507 0.007
N6 -0.682 0.119 -1.477 -0.099 0.050 0.008 0.752 1.923 1.027 -0.015
Cl7 0.405 1.394 -2.109 0.015 0.045 -0.018 -0.604 -0.783 0.408 0.026
H8 0.602 1.340 0.278 0.050 0.019 -0.033 -0.696 -2.434 1.419 0.064
H9 -0.705 -0.624 -2.100 0.035 0.013 0.090 -0.265 -1.303 -2.078 0.107

Sum of the work: 0.793 eV. Energy above the relaxed shape: 0.842 eV

**CN(C)C/N=C/C1CCC1**

atom x y z dx dy dz Fx Fy Fz work
C1 -2.614 0.275 0.511 0.000 0.000 0.000 -0.027 0.004 -0.006 0.000
N2 -2.219 1.577 0.007 0.000 0.000 0.000 0.044 0.006 -0.009 0.000
C3 -1.799 2.452 1.089 0.000 0.000 0.000 -0.046 0.003 0.003 0.000
C4 -1.232 1.477 -1.038 0.000 0.000 0.000 -0.121 0.121 0.085 0.000
N5 0.016 0.858 -0.593 0.000 0.000 0.000 -0.085 -0.436 -0.538 0.000
C6 0.422 -0.143 -1.254 0.000 0.000 0.000 -1.577 -0.765 -2.169 0.000
C7 1.646 -0.907 -0.889 0.000 0.000 0.000 -0.100 -0.170 -0.229 0.000
C8 1.438 -2.339 -0.318 0.000 0.000 0.000 0.019 0.040 0.007 0.000
C9 2.614 -2.062 0.645 0.000 0.000 0.000 -0.010 0.008 -0.036 0.000
C10 2.407 -0.551 0.401 0.000 0.000 0.000 0.007 0.030 0.038 0.000
H11 -3.463 0.395 1.184 0.000 0.000 0.000 0.010 -0.005 -0.002 0.000
H12 -2.922 -0.360 -0.320 0.000 0.000 0.000 0.007 0.006 0.007 0.000
H13 -1.810 -0.235 1.058 0.000 0.000 0.000 0.002 -0.003 -0.005 0.000
H14 -0.935 2.063 1.641 0.000 0.000 0.000 0.007 -0.007 0.001 0.000
H15 -2.630 2.579 1.783 0.000 0.000 0.000 0.019 0.003 0.000 0.000
H16 -1.538 3.429 0.684 0.000 0.000 0.000 0.006 0.006 0.000 0.000
H17 -0.996 2.487 -1.377 0.000 0.000 0.000 0.010 -0.003 0.007 0.000
H18 -1.671 0.916 -1.873 0.000 0.000 0.000 0.059 -0.027 0.006 0.000
H19 -0.253 -0.589 -2.297 -0.113 -0.074 -0.173 1.823 1.185 2.814 0.390
H20 2.320 -0.953 -1.749 0.000 0.000 0.000 -0.025 0.006 0.022 0.000
H21 0.493 -2.400 0.220 0.000 0.000 0.000 -0.009 0.001 -0.001 0.000
H22 1.519 -3.178 -1.004 0.000 0.000 0.000 -0.003 -0.003 -0.010 0.000
H23 2.526 -2.429 1.664 0.000 0.000 0.000 -0.005 0.004 0.011 0.000
H24 3.556 -2.410 0.222 0.000 0.000 0.000 0.009 0.006 -0.001 0.000
H25 1.725 -0.109 1.124 0.000 0.000 0.000 0.004 -0.004 0.011 0.000
H26 3.288 0.080 0.307 0.000 0.000 0.000 -0.018 -0.005 -0.006 0.000

Sum of the work: 0.390 eV. Energy above the relaxed shape: 0.485 eV

**CN(C)[C@H]1CO[C@@H](C(=O)N=[N+]=[N-])C1**

atom x y z dx dy dz Fx Fy Fz work
C1 1.940 -0.355 2.242 0.124 0.194 0.052 -7.332 -8.606 -2.348 1.350
N2 1.298 -0.647 0.939 -0.088 -0.010 0.135 6.530 0.540 -2.360 0.449
C3 2.083 -1.927 0.322 0.199 -0.057 0.103 -15.013 -0.320 -3.158 1.647
C4 -0.041 -0.525 0.803 0.022 0.054 0.090 1.515 0.687 -5.151 0.197
C5 -0.606 0.655 1.381 0.051 -0.037 0.072 -1.156 0.826 -1.151 0.086
O6 -1.790 0.806 0.656 0.143 0.006 -0.040 -2.885 3.025 9.726 0.392
C7 -1.884 0.548 -0.502 -0.106 0.107 0.153 2.079 -3.710 -13.889 1.371
C8 -1.564 1.782 -1.610 -0.022 0.115 -0.094 -1.809 -5.840 5.429 0.571
O9 -1.107 2.699 -1.093 0.094 -0.051 0.029 2.718 5.836 1.115 0.005
N10 -1.871 1.544 -2.865 -0.125 0.205 0.026 -3.234 -7.564 2.484 0.541
N11 -1.618 2.263 -3.708 -0.114 -0.046 -0.068 1.104 3.108 -1.945 0.068
N12 -1.343 3.073 -4.382 -0.034 -0.060 -0.004 1.306 3.802 -4.377 0.128
C13 -0.497 -0.623 -0.888 0.062 -0.115 -0.150 -3.919 2.584 6.529 0.760
H14 1.267 -1.432 2.736 -0.122 -0.080 -0.075 2.308 2.833 0.722 0.281
H15 2.850 -0.651 2.075 -0.050 -0.026 -0.158 5.353 -0.620 0.307 0.150
H16 1.591 0.464 2.618 0.063 0.055 0.002 -1.157 4.840 2.491 -0.099
H17 1.621 -2.795 0.770 0.139 -0.034 0.043 1.007 -0.524 0.865 -0.097
H18 2.937 -1.617 0.372 -0.033 0.276 0.078 9.683 2.140 0.219 -0.144
H19 1.512 -2.093 -0.872 -0.103 -0.166 -0.038 2.408 0.907 3.263 0.261
H20 -0.393 -1.379 1.031 0.127 0.069 -0.185 -3.844 -6.015 2.768 0.708
H21 -0.038 1.436 0.993 -0.009 -0.117 -0.067 1.682 1.820 0.430 0.128
H22 -0.866 0.722 2.422 -0.045 0.071 0.040 0.212 -0.172 0.321 0.004
H23 -2.755 0.032 -0.943 -0.057 0.067 0.049 -0.225 0.117 0.906 -0.033
H24 0.204 -0.117 -1.385 -0.025 -0.031 -0.023 2.659 1.252 -2.519 0.024
H25 -0.886 -1.578 -1.094 -0.048 -0.103 0.050 0.010 -0.948 -0.677 -0.032

Sum of the work: 8.717 eV. Energy above the relaxed shape: 9.572 eV

**N#C/C=C/[C@H]1C[C@H]1N**

atom x y z dx dy dz Fx Fy Fz work
N1 -1.551 4.068 0.882 0.049 0.059 -0.085 -0.336 -2.944 0.488 0.116
C2 -1.567 2.884 0.985 -0.068 0.029 0.014 1.161 1.379 -1.053 0.027
C3 -1.361 1.402 0.933 0.030 -0.029 -0.058 -3.769 3.862 3.554 0.216
C4 -0.543 0.800 0.164 0.000 0.024 -0.021 2.546 -2.900 -2.161 0.012
C5 -0.467 -0.713 0.187 -0.062 -0.032 0.009 1.376 1.875 -0.302 0.074
C6 -0.112 -1.361 -1.127 0.060 0.029 0.015 -2.156 -2.069 -0.354 0.097
C7 0.897 -1.335 -0.077 -0.040 -0.030 0.074 1.230 3.426 -2.040 0.151
N8 1.976 -0.360 -0.531 -0.041 0.055 -0.064 -1.524 0.862 5.229 0.112
H9 -2.007 0.929 1.687 0.024 0.022 -0.001 0.408 -0.235 -0.619 -0.003
H10 0.135 1.330 -0.513 0.047 -0.003 -0.017 -0.406 -0.292 0.225 0.011
H11 -1.046 -1.204 0.941 -0.043 0.006 0.034 -0.455 -0.233 -0.032 -0.009
H12 -0.616 -2.335 -1.295 0.052 0.000 -0.002 0.368 0.834 -0.164 -0.010
H13 -0.022 -0.711 -1.984 0.060 0.047 0.029 0.148 -0.067 0.080 -0.004
H14 1.125 -2.220 0.407 -0.031 -0.008 0.004 0.645 -1.434 0.957 0.002
H15 2.583 -0.832 -1.094 -0.089 0.026 0.002 1.931 -1.656 -1.973 0.109
H16 2.560 -0.096 0.339 0.037 0.050 -0.027 -1.167 -0.407 -1.835 0.007

Sum of the work: 0.910 eV. Energy above the relaxed shape: 0.903 eV